Computed isomers of C12H19N5O3 (isolated molecules, 298.15 K, ±0.013 eV)

isomer: enthalpy above the lowest of these (eV)
COC(=O)n1cncc1[C@@H](N)N(/C=N/O)C1CCCC1: 0.000
COC(=O)n1cncc1[C@@H](N)N(/C=N\O)C1CCCC1: 0.055